**Calculated bond dissociation enthalpies (gas phase, 298.15 K, from a machine-learned potential, ±0.5 kcal/mol)**

**NC(=O)C1C=CCCC1Br**

| bond | radicals formed | bond dissociation enthalpy (kcal/mol) |
| --- | --- | --- |
| N-H | [NH]C(=O)C1C=CCCC1Br + [H] | 112.7 |
| C-H | NC(=O)C1C=[C]CCC1Br + [H] | 109.6 |
| C-H | NC(=O)C1[C]=CCCC1Br + [H] | 109.5 |
| C-N | [NH2] + O=[C]C1C=CCCC1Br | 99.2 |
| C-H | NC(=O)C1C=CCC[C]1Br + [H] | 98.2 |
| C-H | NC(=O)C1C=CC[CH]C1Br + [H] | 97.0 |
| C-H | NC(=O)C1C=C[CH]CC1Br + [H] | 84.8 |
| C-H | NC(=O)[C]1C=CCCC1Br + [H] | 77.6 |
| C-Br | NC(=O)C1[CH]CCC=C1 + [Br] | 71.2 |
| C-C | N[C]=O + BrC1[CH]C=CCC1 | 69.5 |

**N#Cc1cc(Br)ccn1**

| bond | radicals formed | bond dissociation enthalpy (kcal/mol) |
| --- | --- | --- |
| C-C | [C]#N + Brc1c[c]ncc1 | 125.0 |
| C-H | N#Cc1[c]c(Br)ccn1 + [H] | 115.9 |
| C-H | N#Cc1cc(Br)[c]cn1 + [H] | 115.2 |
| C-H | N#Cc1cc(Br)c[c]n1 + [H] | 108.5 |
| C-Br | N#Cc1c[c]ccn1 + [Br] | 80.8 |